A relaxed molecule: calculated positions (bohr); atoms in the order of the SMILES, hydrogens last

## C=CC[C@H](Cc1ccccc1)OC(C)=O

Angles: C1–C2–C3 124°, C2–C3–C4 114°, C3–C4–C5 114°, C3–C4–O12 106°, C5–C4–O12 109°, C4–C5–C6 111°, C5–C6–C7 121°, C5–C6–C11 120°, C7–C6–C11 119°, C6–C7–C8 121°, C7–C8–C9 120°, C8–C9–C10 120°, C9–C10–C11 120°, C6–C11–C10 121°, C4–O12–C13 116°, O12–C13–C14 111°, O12–C13–O15 124°, C14–C13–O15 125°

Positions:
C1 5.688 -2.210 -1.500
C2 3.353 -3.147 -1.498
C3 1.107 -1.801 -2.572
C4 -1.064 -1.493 -0.712
C5 -0.379 -0.009 1.661
C6 0.149 2.718 1.060
C7 2.600 3.682 1.106
C8 3.067 6.195 0.492
C9 1.082 7.776 -0.184
C10 -1.372 6.835 -0.233
C11 -1.833 4.326 0.389
O12 -1.840 -4.016 -0.010
C13 -4.243 -4.266 0.781
C14 -4.797 -6.955 1.488
O15 -5.724 -2.543 0.900
H16 7.261 -3.265 -0.733
H17 6.088 -0.363 -2.287
H18 3.010 -5.001 -0.698
H19 1.661 0.071 -3.236
H20 0.386 -2.849 -4.198
H21 -2.655 -0.581 -1.646
H22 -1.967 -0.137 2.967
H23 1.263 -0.880 2.551
H24 4.147 2.449 1.624
H25 4.977 6.917 0.546
H26 1.441 9.730 -0.661
H27 -2.927 8.056 -0.745
H28 -3.748 3.600 0.371
H29 -6.760 -7.125 2.040
H30 -4.391 -8.192 -0.103
H31 -3.576 -7.521 3.043